One bond to hydrogen stretched or pressed, computed positions (Å) and forces (eV/Å, ±0.009). Atoms in the order of the SMILES, hydrogens last

| molecule | bond | relaxed length (Å) | length (Å) | force on H, away from its neighbour (eV/Å) | energy above the relaxed shape (eV) |
| --- | --- | --- | --- | --- | --- |
| COCc1cc(=O)[nH]c(=O)[nH]1 | C3–H15 | 1.093 | 1.421 | -4.296 | 0.959 |

**COCc1cc(=O)[nH]c(=O)[nH]1**

Positions:
C1 -0.153 0.760 2.552
O2 -0.574 1.657 1.536
C3 0.313 1.669 0.444
C4 0.216 0.408 -0.372
C5 1.265 -0.208 -0.945
C6 1.054 -1.395 -1.759
O7 1.918 -2.028 -2.330
N8 -0.284 -1.792 -1.841
C9 -1.378 -1.201 -1.247
O10 -2.505 -1.628 -1.346
N11 -1.062 -0.067 -0.528
H12 -0.891 0.815 3.346
H13 0.824 1.053 2.941
H14 -0.095 -0.266 2.181
H15 1.658 1.852 0.863
H16 0.021 2.517 -0.176
H17 2.274 0.150 -0.820
H18 -0.475 -2.620 -2.384
H19 -1.813 0.371 -0.020

Forces:
C1 -0.086 -0.066 0.082
O2 0.580 0.048 -0.283
C3 2.974 0.455 1.323
C4 0.387 0.011 0.159
C5 0.024 -0.043 -0.045
C6 -0.005 0.000 -0.024
O7 -0.017 0.022 0.018
N8 0.004 -0.004 -0.015
C9 -0.009 -0.041 -0.030
O10 0.010 0.019 0.015
N11 -0.013 0.055 0.045
H12 -0.005 -0.005 -0.022
H13 0.004 0.032 -0.053
H14 0.005 0.012 -0.001
H15 -4.052 -0.556 -1.316
H16 0.261 0.059 0.124
H17 -0.025 0.005 0.023
H18 -0.006 0.003 0.005
H19 -0.031 -0.006 -0.004